Computed electron affinities of radicals (gas phase, 298.15 K, ±2 kJ/mol)

| radical | anion | electron affinity (kJ/mol) |
| --- | --- | --- |
| [C]#CCC=CCS(C)(=O)=O | [C-]#CCC=CCS(C)(=O)=O | 343.6 |
| C#CCC=C[CH]S(C)(=O)=O | C#CCC=C[CH-]S(C)(=O)=O | 212.3 |
| C#CCC=CCS([CH2])(=O)=O | C#CCC=CCS([CH2-])(=O)=O | 227.0 |
| [C]#CCC=CC[N+](=O)[O-] | [C-]#CCC=CC[N+](=O)[O-] | 314.2 |